## Acidities (calculated, isolated molecules, 298.15 K, from a machine-learned potential, ±0.02 eV)

### O=P(O)(O)OCCl

ion formed        atom  deprotonation enthalpy (eV)
O=P([O-])(O)OCCl  O     13.898

### CC(C)(C)c1cc(NS(=O)(=O)C23CCCC2NNC3)n[nH]1

ion formed                                     atom  deprotonation enthalpy (eV)
CC(C)(C)c1cc(NS(=O)(=O)C23CCCC2NNC3)n[n-]1     N     14.530
CC(C)(C)c1cc([N-]S(=O)(=O)C23CCCC2NNC3)n[nH]1  N     14.531
CC(C)(C)c1cc(NS(=O)(=O)C23CCCC2N[N-]C3)n[nH]1  N     16.345
CC(C)(C)c1cc(NS(=O)(=O)C23CCCC2[N-]NC3)n[nH]1  N     16.375

### CS(=O)(=O)c1cccc(CCBr)c1

ion formed                     atom  deprotonation enthalpy (eV)
[CH2-]S(=O)(=O)c1cccc(CCBr)c1  C     15.618

### COCNS(=O)(=O)c1cccc(C=O)c1

ion formed                     atom  deprotonation enthalpy (eV)
COC[N-]S(=O)(=O)c1cccc(C=O)c1  N     14.478

### CSc1cc(C(C)(C)C)n[nH]1

ion formed              atom  deprotonation enthalpy (eV)
CSc1cc(C(C)(C)C)n[n-]1  N     15.029